## Conformers, calculated (gas phase, atoms numbered as in the SMILES, hydrogens last, ±0.4 kJ/mol)

### CC(=O)C/C=C\COO

conformer: shape | relative energy (kJ/mol)
1: C1-C2-C4-C5 -161°; C2-C4-C5-C6 -96°; C5-C6-C7-O8 47°; C6-C7-O8-O9 65°; C7-O8-O9-H19 -99°; hydrogen bond O9-H···O3 1.90 Å | 0.0
2: C1-C2-C4-C5 159°; C2-C4-C5-C6 108°; C5-C6-C7-O8 -94°; C6-C7-O8-O9 74°; C7-O8-O9-H19 -84°; hydrogen bond O9-H···O3 2.13 Å | 4.7
3: C1-C2-C4-C5 175°; C2-C4-C5-C6 -123°; C5-C6-C7-O8 -105°; C6-C7-O8-O9 71°; C7-O8-O9-H19 -94° | 15.2

### CC(C)(C)/C=C/COO

1: C1-C2-C5-C6 -123°; C5-C6-C7-O8 -116°; C6-C7-O8-O9 72°; C7-O8-O9-H23 -87° | 0.0
2: C1-C2-C5-C6 0°; C5-C6-C7-O8 -124°; C6-C7-O8-O9 66°; C7-O8-O9-H23 122° | 3.1
3: C1-C2-C5-C6 -124°; C5-C6-C7-O8 -118°; C6-C7-O8-O9 -177°; C7-O8-O9-H23 115° | 3.8
4: C1-C2-C5-C6 -2°; C5-C6-C7-O8 17°; C6-C7-O8-O9 74°; C7-O8-O9-H23 -82° | 4.2
5: C1-C2-C5-C6 -123°; C5-C6-C7-O8 -115°; C6-C7-O8-O9 -70°; C7-O8-O9-H23 113° | 4.2